Calculated conformers of O=C(O)C(=O)/C=C\[C@H](O)C1CC1 (isolated molecules, atoms numbered as in the SMILES, hydrogens last, ±0.4 kJ/mol):

{"conformer": "1", "shape": "O1-C2-O3-H13 179°; O1-C2-C4-O5 -177°; C2-C4-C6-C7 169°; C6-C7-C8-O9 -141°; C7-C8-O9-H17 -166°; hydrogen bond O3-H···O5 1.98 Å", "energy_above_the_lowest_kj_per_mol": 0.0}
{"conformer": "2", "shape": "O1-C2-O3-H13 -180°; O1-C2-C4-O5 179°; C2-C4-C6-C7 -166°; C6-C7-C8-O9 -72°; C7-C8-O9-H17 74°; hydrogen bond O3-H···O5 2.00 Å; hydrogen bond O9-H···O5 2.03 Å", "energy_above_the_lowest_kj_per_mol": 0.6}
{"conformer": "3", "shape": "O1-C2-O3-H13 180°; O1-C2-C4-O5 -179°; C2-C4-C6-C7 170°; C6-C7-C8-O9 -154°; C7-C8-O9-H17 165°; hydrogen bond O3-H···O5 1.99 Å", "energy_above_the_lowest_kj_per_mol": 3.4}
{"conformer": "4", "shape": "O1-C2-O3-H13 176°; O1-C2-C4-O5 -169°; C2-C4-C6-C7 44°; C6-C7-C8-O9 -109°; C7-C8-O9-H17 69°; hydrogen bond O3-H···O5 1.96 Å; hydrogen bond O9-H···O1 2.06 Å", "energy_above_the_lowest_kj_per_mol": 5.1}
{"conformer": "5", "shape": "O1-C2-O3-H13 -179°; O1-C2-C4-O5 177°; C2-C4-C6-C7 -170°; C6-C7-C8-O9 31°; C7-C8-O9-H17 -65°; hydrogen bond O3-H···O5 1.99 Å; hydrogen bond O9-H···O5 1.88 Å", "energy_above_the_lowest_kj_per_mol": 7.4}